# Computed electron affinities of radicals (gas phase, 298.15 K, ±1.9 kJ/mol)

radical              anion                 electron affinity (kJ/mol)
COC(C)=N[CH]S(C)=O   COC(C)=N[CH-]S(C)=O   146.1
[CH2]S(=O)CN=C(C)OC  [CH2-]S(=O)CN=C(C)OC  170.1
COC(C)=NC[O]         COC(C)=NC[O-]         211.4
COC(C)=NC[S]         COC(C)=NC[S-]         212.5